Snake of single atoms of Br and K, K3Br9, calculated

Start (Å):
Br 0.09 -0.03 -0.03
K 1.57 2.55 0.03
Br 3.87 3.85 0.05
Br 6.07 2.02 0.11
Br 7.63 -0.43 0.11
K 9.35 -2.81 -0.11
Br 11.78 -3.82 -0.03
Br 13.72 -1.71 -0.08
Br 15.22 0.67 0.00
Br 17.00 3.18 0.13
K 19.62 3.60 -0.04
Br 21.54 1.20 0.13

Relaxed: K3Br9
Energy released: 156 kcal/mol, ±2%

Relaxed positions (Å):
Br 7.03 -0.94 0.33
K 7.64 1.79 1.29
Br 10.96 5.19 0.45
Br 10.67 3.00 1.66
Br 10.30 0.74 2.83
K 9.81 -1.95 0.95
Br 11.34 -3.57 -1.31
Br 12.84 -1.60 -0.93
Br 10.70 0.32 -1.58
Br 9.12 1.99 -1.98
K 12.64 2.89 -0.94
Br 14.42 0.40 -0.51

Heated to 2200 K, 1.5 ps at each temperature: K3Br5 and 2 Br2